Calculated enthalpies of isomers (gas phase, 298.15 K, ±0.2 kcal/mol):

C9H15N3O:

isomer                                  enthalpy above the lowest of these (kcal/mol)
CC(=O)N[C@@H]1CCC[C@H](C=[N+]=[N-])C1   0.0
CC(=O)N[C@@H]1CCC[C@@H](C=[N+]=[N-])C1  0.0

C6H8N2O2:

isomer                      enthalpy above the lowest of these (kcal/mol)
N#C[C@@H]1C(=O)N[C@@H]1CCO  0.0
N#C[C@@H]1C(=O)N[C@H]1CCO   1.0

C7H12OS:

isomer                     enthalpy above the lowest of these (kcal/mol)
C=C[C@@H](O)C[C@@H](S)C=C  0.0
C=C[C@@H](O)C[C@H](S)C=C   0.3